**Proton affinities (calculated, gas phase, 298.15 K, machine-learned potential, ±2 kJ/mol)**

O=C1NCC1Cc1ccccc1:

ion formed: atom | proton affinity (kJ/mol)
[OH+]=C1NCC1Cc1ccccc1: O | 892.6

CS(=O)(=O)c1ccc2ccc(Br)nc2c1:

CS(=O)(=O)c1ccc2ccc(Br)[nH+]c2c1: N | 903.6
CS(=O)(=[OH+])c1ccc2ccc(Br)nc2c1: O | 824.6

O=P(O)(O)Oc1cccc(B(O)O)c1:

OB(O)c1cccc(OP(O)(O)=[OH+])c1: O | 869.7
O=P(O)(O)Oc1cccc(B(O)[OH2+])c1: O | 763.3
O=P(O)(O)[OH+]c1cccc(B(O)O)c1: O | 753.2
O=P(O)([OH2+])Oc1cccc(B(O)O)c1: O | 724.7

CCc1c[nH]c2cc(NC(C)=O)ccc12:

CCc1c[nH]c2cc(NC(C)=[OH+])ccc12: O | 924.5

CS(=O)(=O)c1coc(C=O)n1:

CS(=O)(=O)c1coc(C=O)[nH+]1: N | 826.7
CS(=O)(=[OH+])c1coc(C=O)n1: O | 788.5
CS(=O)(=O)c1coc(C=[OH+])n1: O | 766.4

CNC(=O)Cc1ccncc1:

CNC(=O)Cc1cc[nH+]cc1: N | 957.3
CNC(=[OH+])Cc1ccncc1: O | 891.6

CSC(Cc1nnon1)c1nnccc1C(=O)O:

CSC(Cc1nnon1)c1[nH+]nccc1C(=O)O: N | 926.4
CSC(Cc1nnon1)c1n[nH+]ccc1C(=O)O: N | 906.8
C[SH+]C(Cc1nnon1)c1nnccc1C(=O)O: S | 863.8
CSC(Cc1nnon1)c1nnccc1C(O)=[OH+]: O | 833.8
CSC(Cc1n[nH+]on1)c1nnccc1C(=O)O: N | 761.2

C#CC(O)=CC(=O)CC(C)(C)C:

C#CC(O)=CC(=[OH+])CC(C)(C)C: O | 871.6